**Calculated geometry and vibrations (isolated molecules, Å, at the energy minimum)**

**CO/C=C\[C@H](C=O)S(C)(=O)=O, C6H10O4S**

21
CO/C=C\[C@H](C=O)S(C)(=O)=O
C -2.1062 -0.6226 2.6339
O -1.3881 -0.9387 1.4500
C -0.0514 -0.7964 1.5533
C 0.7268 -0.6741 0.4761
C 0.1663 -0.6219 -0.9014
C 1.0709 -1.2232 -1.9628
O 2.2625 -1.3361 -1.8152
S -0.2012 1.0704 -1.4287
C 1.3292 1.9205 -1.2050
O -0.4822 1.0024 -2.8354
O -1.1624 1.6311 -0.5301
H -3.1420 -0.8816 2.4461
H -2.0301 0.4422 2.8523
H -1.7313 -1.2026 3.4788
H 0.3602 -0.8258 2.5567
H 1.7982 -0.6371 0.5970
H -0.8243 -1.0792 -0.9583
H 0.5749 -1.5219 -2.8960
H 1.1640 2.9151 -1.6128
H 2.1142 1.4080 -1.7547
H 1.5520 1.9717 -0.1439

Frequencies (harmonic, cm-1): 11, 52, 65, 71, 121, 149, 188, 193, 213, 234, 303, 309, 341, 380, 449, 480, 544, 637, 686, 743, 776, 802, 919, 945, 966, 976, 987, 1037, 1135, 1159, 1164, 1184, 1215, 1224, 1283, 1308, 1352, 1376, 1410, 1433, 1457, 1466, 1490, 1503, 1514, 1716, 1769, 3008, 3029, 3064, 3073, 3104, 3153, 3167, 3169, 3182, 3226
Zero-point energy: 424.1 kJ/mol
Entropy at 298.15 K (vibrations below 60 cm^-1 counted as 60): 473.7 J/(mol K)
Rotational constants (GHz): 1.370, 0.726, 0.566

**CSCC(=O)OCC(C)(C)C, C8H16O2S**

27
CSCC(=O)OCC(C)(C)C
C 0.7275 -3.3181 1.2533
S -0.5958 -3.1362 0.0451
C 0.3690 -2.5649 -1.3748
C 0.9194 -1.1930 -1.1014
O 1.9898 -0.9908 -0.5838
O 0.0480 -0.2424 -1.4664
C 0.3809 1.1158 -1.1252
C -0.4260 1.6005 0.0732
C -0.0149 3.0483 0.3286
C -1.9176 1.5312 -0.2415
C -0.1156 0.7503 1.3028
H 1.2071 -2.3645 1.4580
H 0.2627 -3.6959 2.1608
H 1.4671 -4.0346 0.9029
H -0.3166 -2.5462 -2.2177
H 1.1892 -3.2527 -1.5653
H 1.4492 1.1769 -0.9275
H 0.1355 1.7028 -2.0093
H -0.2174 3.6759 -0.5409
H 1.0483 3.1205 0.5622
H -0.5740 3.4535 1.1721
H -2.1633 2.1539 -1.1034
H -2.2213 0.5081 -0.4594
H -2.4999 1.8868 0.6091
H -0.6516 1.1407 2.1689
H 0.9518 0.7574 1.5253
H -0.4313 -0.2833 1.1543

Frequencies (harmonic, cm-1): 38, 51, 68, 87, 104, 164, 182, 219, 247, 262, 275, 287, 292, 321, 356, 383, 407, 448, 527, 627, 707, 739, 765, 813, 853, 904, 934, 952, 958, 965, 970, 986, 1017, 1045, 1065, 1093, 1160, 1244, 1259, 1264, 1301, 1318, 1348, 1364, 1401, 1406, 1408, 1435, 1457, 1472, 1485, 1489, 1491, 1496, 1498, 1513, 1517, 1530, 1782, 3025, 3026, 3030, 3048, 3067, 3084, 3099, 3102, 3104, 3109, 3112, 3120, 3131, 3141, 3151, 3156
Zero-point energy: 611.6 kJ/mol
Entropy at 298.15 K (vibrations below 60 cm^-1 counted as 60): 486.2 J/(mol K)
Rotational constants (GHz): 1.610, 0.541, 0.514